Reaction energies, calculated (isolated molecules, 298.15 K, ±1.2 kcal/mol):

reaction	type	reaction enthalpy (kcal/mol)
Clc1c(C#CC2CC3CCNC3C2)c2ncnnc2c2ccncc12 + Cl (hydrogen chloride) → C(#CC1CC2CCNC2C1)c1cc2cnccc2c2nncnc12 + ClCl (chlorine)	reverse of the chlorination of the aromatic ring	25.8
ClC1C(C#Cc2cc3cnccc3c3nncnc23)CC2NCCC21 + Cl (hydrogen chloride) → C(#CC1CC2CCNC2C1)c1cc2cnccc2c2nncnc12 + ClCl (chlorine)	reverse of the chlorination of a saturated carbon	29.0
Clc1cncc2cc(C#CC3CC4CCNC4C3)c3ncnnc3c12 + Cl (hydrogen chloride) → C(#CC1CC2CCNC2C1)c1cc2cnccc2c2nncnc12 + ClCl (chlorine)	reverse of the chlorination of the aromatic ring	22.1
O=[N+]([O-])c1c(C#CC2CC3CCNC3C2)c2ncnnc2c2ccncc12 + O (water) → C(#CC1CC2CCNC2C1)c1cc2cnccc2c2nncnc12 + O[N+](=O)[O-] (nitric acid)	reverse of the nitration of the aromatic ring with nitric acid	22.3